Electron affinities of radicals (computed, isolated molecules, 298.15 K, ±0.5 kcal/mol)

radical,anion,electron affinity (kcal/mol)
C#Cc1cc(OC([CH2])=O)no1,C#Cc1cc(OC([CH2-])=O)no1,59.0
[C]#Cc1cc(OC(C)=O)no1,[C-]#Cc1cc(OC(C)=O)no1,89.2